Conformers, calculated (gas phase, atoms numbered as in the SMILES, hydrogens last, ±0.4 kJ/mol)

N#CCN[C@@H](CC(=O)O)C(=O)O

| conformer | shape | energy above the lowest (kJ/mol) |
| --- | --- | --- |
| 1 | C2-C3-N4-C5 54°; C3-N4-C5-C6 139°; N4-C5-C6-C7 63°; C5-C6-C7-O8 9°; C6-C7-O9-H19 -179° | 0.00 |
| 2 | C2-C3-N4-C5 60°; C3-N4-C5-C6 89°; N4-C5-C6-C7 -160°; C5-C6-C7-O8 34°; C6-C7-O9-H19 -178°; hydrogen bond N4-H···O11 2.16 Å | 0.98 |
| 3 | C2-C3-N4-C5 -56°; C3-N4-C5-C6 166°; N4-C5-C6-C7 50°; C5-C6-C7-O8 -112°; C6-C7-O9-H19 -176° | 1.61 |
| 4 | C2-C3-N4-C5 87°; C3-N4-C5-C6 -63°; N4-C5-C6-C7 -155°; C5-C6-C7-O8 -17°; C6-C7-O9-H19 178°; hydrogen bond O12-H···O8 1.75 Å | 5.15 |
| 5 | C2-C3-N4-C5 -179°; C3-N4-C5-C6 173°; N4-C5-C6-C7 54°; C5-C6-C7-O8 14°; C6-C7-O9-H19 -179°; hydrogen bond O12-H···O8 1.79 Å | 7.64 |

N#CCN[C@@H](CCl)C(=O)O

| conformer | shape | energy above the lowest (kJ/mol) |
| --- | --- | --- |
| 1 | C2-C3-N4-C5 55°; C3-N4-C5-C6 83°; N4-C5-C6-Cl7 64°; N4-C5-C8-O9 11°; C5-C8-O10-H17 -179° | 0.00 |
| 2 | C2-C3-N4-C5 49°; C3-N4-C5-C6 146°; N4-C5-C6-Cl7 65°; N4-C5-C8-O9 -12°; C5-C8-O10-H17 179° | 0.31 |
| 3 | C2-C3-N4-C5 179°; C3-N4-C5-C6 155°; N4-C5-C6-Cl7 -63°; N4-C5-C8-O9 164°; C5-C8-O10-H17 2°; hydrogen bond O10-H···N4 1.96 Å | 3.95 |
| 4 | C2-C3-N4-C5 -70°; C3-N4-C5-C6 172°; N4-C5-C6-Cl7 179°; N4-C5-C8-O9 -43°; C5-C8-O10-H17 178° | 4.25 |
| 5 | C2-C3-N4-C5 -175°; C3-N4-C5-C6 -46°; N4-C5-C6-Cl7 -55°; N4-C5-C8-O9 -155°; C5-C8-O10-H17 -4°; hydrogen bond O10-H···N4 2.00 Å | 4.76 |

N#CCN[C@@H](CF)C(=O)O

| conformer | shape | energy above the lowest (kJ/mol) |
| --- | --- | --- |
| 1 | C2-C3-N4-C5 49°; C3-N4-C5-C6 149°; N4-C5-C6-F7 65°; N4-C5-C8-O9 -14°; C5-C8-O10-H17 179° | 0.00 |
| 2 | C2-C3-N4-C5 55°; C3-N4-C5-C6 87°; N4-C5-C6-F7 67°; N4-C5-C8-O9 10°; C5-C8-O10-H17 -179° | 0.10 |
| 3 | C2-C3-N4-C5 -69°; C3-N4-C5-C6 170°; N4-C5-C6-F7 176°; N4-C5-C8-O9 -32°; C5-C8-O10-H17 177° | 3.00 |
| 4 | C2-C3-N4-C5 -179°; C3-N4-C5-C6 172°; N4-C5-C6-F7 177°; N4-C5-C8-O9 -36°; C5-C8-O10-H17 177° | 5.60 |
| 5 | C2-C3-N4-C5 -174°; C3-N4-C5-C6 -46°; N4-C5-C6-F7 -52°; N4-C5-C8-O9 -155°; C5-C8-O10-H17 -4°; hydrogen bond O10-H···N4 2.01 Å | 6.70 |

N#CCN[C@@H](CN)C(=O)O

| conformer | shape | energy above the lowest (kJ/mol) |
| --- | --- | --- |
| 1 | C2-C3-N4-C5 -56°; C3-N4-C5-C6 166°; N4-C5-C6-N7 -58°; C5-C6-N7-H17 -77°; N4-C5-C8-O9 1°; hydrogen bond N4-H···N7 2.25 Å | 0.00 |
| 2 | C2-C3-N4-C5 180°; C3-N4-C5-C6 155°; N4-C5-C6-N7 -58°; C5-C6-N7-H17 -79°; N4-C5-C8-O9 162°; hydrogen bond N4-H···N7 2.27 Å; hydrogen bond O10-H···N4 1.96 Å | 3.15 |
| 3 | C2-C3-N4-C5 -73°; C3-N4-C5-C6 161°; N4-C5-C6-N7 59°; C5-C6-N7-H17 -79°; N4-C5-C8-O9 92°; hydrogen bond O10-H···N7 1.80 Å | 5.00 |
| 4 | C2-C3-N4-C5 54°; C3-N4-C5-C6 88°; N4-C5-C6-N7 -67°; C5-C6-N7-H17 167°; N4-C5-C8-O9 8°; hydrogen bond N4-H···O9 2.16 Å | 5.72 |
| 5 | C2-C3-N4-C5 -69°; C3-N4-C5-C6 174°; N4-C5-C6-N7 174°; C5-C6-N7-H17 70°; N4-C5-C8-O9 -42° | 8.81 |